# Conformers, computed (gas phase, atoms numbered as in the SMILES, hydrogens last, machine-learned potential, ±0.4 kJ/mol)

## C[S@](=O)N[C@@H](C(=O)O)C(F)F

conformer	shape	relative energy (kJ/mol)
1	C1-S2-N4-C5 81°; S2-N4-C5-C6 110°; N4-C5-C6-O7 2°; C5-C6-O8-H17 -180°; N4-C5-C9-F10 -59°; hydrogen bond N4-H···O7 2.20 Å	0.0
2	C1-S2-N4-C5 78°; S2-N4-C5-C6 104°; N4-C5-C6-O7 178°; C5-C6-O8-H17 -180°; N4-C5-C9-F10 60°	6.9
3	C1-S2-N4-C5 180°; S2-N4-C5-C6 -74°; N4-C5-C6-O7 -159°; C5-C6-O8-H17 12°; N4-C5-C9-F10 -69°; hydrogen bond O8-H···O3 1.71 Å	15.1
4	C1-S2-N4-C5 76°; S2-N4-C5-C6 84°; N4-C5-C6-O7 -144°; C5-C6-O8-H17 180°; N4-C5-C9-F10 -174°	16.3
5	C1-S2-N4-C5 177°; S2-N4-C5-C6 -87°; N4-C5-C6-O7 -135°; C5-C6-O8-H17 -3°; N4-C5-C9-F10 174°; hydrogen bond O8-H···O3 1.73 Å	22.6

## C#CCc1nccc(S)n1

conformer	shape	relative energy (kJ/mol)
1	C2-C3-C4-N5 -103°; C7-C8-S9-H16 179°	0.0
2	C2-C3-C4-N5 96°; C7-C8-S9-H16 -179°	0.0
3	C2-C3-C4-N5 122°; C7-C8-S9-H16 -179°	0.4
4	C2-C3-C4-N5 -92°; C7-C8-S9-H16 0°	4.2

## OCCc1ccc(Oc2ccccc2)cc1

conformer	shape	relative energy (kJ/mol)
1	H17-O1-C2-C3 -60°; O1-C2-C3-C4 63°; C2-C3-C4-C5 -92°; C6-C7-O8-C9 -141°; C7-O8-C9-C10 -144°	0.0
2	H17-O1-C2-C3 58°; O1-C2-C3-C4 -61°; C2-C3-C4-C5 92°; C6-C7-O8-C9 -34°; C7-O8-C9-C10 -50°	0.1
3	H17-O1-C2-C3 58°; O1-C2-C3-C4 -62°; C2-C3-C4-C5 96°; C6-C7-O8-C9 15°; C7-O8-C9-C10 71°	0.3
4	H17-O1-C2-C3 180°; O1-C2-C3-C4 179°; C2-C3-C4-C5 -94°; C6-C7-O8-C9 -48°; C7-O8-C9-C10 -34°	4.8
5	H17-O1-C2-C3 -180°; O1-C2-C3-C4 -179°; C2-C3-C4-C5 -94°; C6-C7-O8-C9 144°; C7-O8-C9-C10 -42°	4.9